# Computed geometry of C=C[C@@]1([N+](=O)[O-])CC[C@H](Oc2ccns2)CC1, C11H14N2O3S (gas phase, Å, at the energy minimum)

31
C=C[C@@]1([N+](=O)[O-])CC[C@H](Oc2ccns2)CC1
N -2.3640 -1.3909 -0.2487
H -2.5306 1.3024 -2.3479
H 0.3247 -2.0171 -0.4073
C -4.0784 -0.0588 -1.9846
C -0.5739 -0.6204 -1.7919
C 1.0079 -0.0509 0.0549
H -1.0309 1.7414 -0.4219
C -1.7663 -0.1714 -0.9469
H 1.3748 0.8327 -0.4833
C 3.8957 -0.0642 2.3160
H -0.2690 0.2504 -2.3779
H 0.1434 1.0953 1.6663
O -2.9438 -1.2094 0.8096
H 4.1255 -1.0748 2.6093
H 1.4441 -1.3532 -1.5887
C 0.5985 -1.1087 -0.9472
H -4.4374 -0.9450 -1.4789
H -0.8934 -1.3886 -2.4909
C -0.1572 0.3289 0.9525
C 4.5652 1.1005 2.7504
O -2.2712 -2.4695 -0.8125
C -2.8453 0.4097 -1.8192
H -0.4547 -0.5520 1.5251
C -1.3268 0.8364 0.1152
H -4.7681 0.4469 -2.6432
S 2.8786 1.9925 1.2575
H -2.1734 1.0935 0.7459
C 2.8933 0.2753 1.4447
N 4.1434 2.2606 2.2851
O 2.0915 -0.5966 0.8190
H 5.3977 1.1049 3.4397

Rotational constants (GHz): 1.229, 0.199, 0.191